Electron affinities of radicals (computed, gas phase, 298.15 K, from a machine-learned potential, ±0.02 eV)

radical      anion         electron affinity (eV)
CCCSSCC[NH]  CCCSSCC[NH-]  1.231